Bond strengths, calculated (isolated molecules, 298.15 K, some bonds left out, ±0.5 kcal/mol)

**CN(C)C1C(=O)NC(=O)C1P(C)C**

bond: radicals formed | bond dissociation enthalpy (kcal/mol)
C-P: CN(C)C1[CH]C(=O)NC1=O + C[P]C | 69.8
C-N: C[N]C + CP(C)C1[CH]C(=O)NC1=O | 71.9
C-P: C[P]C1C(=O)NC(=O)C1N(C)C + [CH3] | 75.0
C-H: CN(C)[C]1C(=O)NC(=O)C1P(C)C + [H] | 77.7
C-N: [CH3] + C[N]C1C(=O)NC(=O)C1P(C)C | 78.3
C-H: CN(C)C1[C](P(C)C)C(=O)NC1=O + [H] | 87.3
C-H: [CH2]N(C)C1C(=O)NC(=O)C1P(C)C + [H] | 93.8
C-H: [CH2]P(C)C1C(=O)NC(=O)C1N(C)C + [H] | 98.7
N-H: CN(C)C1C(=O)[N]C(=O)C1P(C)C + [H] | 104.7

**NC(=O)c1nc(N)cs1**

N-H: [NH]c1csc(C(N)=O)n1 + [H] | 89.8
C-N: [NH2] + Nc1csc([C]=O)n1 | 103.1
C-C: N[C]=O + Nc1cs[c]n1 | 103.4
C-N: NC(=O)c1n[c]cs1 + [NH2] | 107.4
N-H: [NH]C(=O)c1nc(N)cs1 + [H] | 115.8
C-H: NC(=O)c1nc(N)[c]s1 + [H] | 119.2

**CCCc1ccc([N+](=O)[O-])cc1**

C-N: CCCc1cc[c]cc1 + O=[N+][O-] | 74.5
C-C: [CH2]C + [CH2]c1ccc([N+](=O)[O-])cc1 | 76.6
C-H: CC[CH]c1ccc([N+](=O)[O-])cc1 + [H] | 87.2
C-C: [CH3] + [CH2]Cc1ccc([N+](=O)[O-])cc1 | 90.3
C-H: C[CH]Cc1ccc([N+](=O)[O-])cc1 + [H] | 99.2
C-H: [CH2]CCc1ccc([N+](=O)[O-])cc1 + [H] | 101.7
C-C: [CH2]CC + O=[N+]([O-])c1cc[c]cc1 | 104.1
C-H: CCCc1[c]cc([N+](=O)[O-])cc1 + [H] | 113.3
C-H: CCCc1c[c]c([N+](=O)[O-])cc1 + [H] | 115.3

**O=C(NC(O)Br)c1ccccc1**

C-Br: O=C(N[CH]O)c1ccccc1 + [Br] | 64.4
C-H: O=C(N[C](O)Br)c1ccccc1 + [H] | 93.1
C-N: [NH]C(=O)c1ccccc1 + O[CH]Br | 95.9
C-O: O=C(N[CH]Br)c1ccccc1 + [OH] | 96.1
C-C: O=[C]NC(O)Br + [c]1ccccc1 | 104.1
C-H: O=C(NC(O)Br)c1[c]cccc1 + [H] | 111.0
C-H: O=C(NC(O)Br)c1cc[c]cc1 + [H] | 113.1
C-H: O=C(NC(O)Br)c1c[c]ccc1 + [H] | 113.2

**CS(=O)CC(=O)F**

C-S: C[S]=O + [CH2]C(=O)F | 46.0
C-S: [CH3] + O=[S]CC(=O)F | 55.4
C-C: [CH2]S(C)=O + O=[C]F | 92.1
C-H: CS(=O)[CH]C(=O)F + [H] | 93.9
C-H: [CH2]S(=O)CC(=O)F + [H] | 101.8
C-F: CS(=O)C[C]=O + [F] | 119.5

**COC(C)(C)CC(N)=O**

C-O: [CH3] + CC(C)([O])CC(N)=O | 83.0
C-C: CO[C](C)C + [CH2]C(N)=O | 83.5
C-C: CO[C](C)CC(N)=O + [CH3] | 85.4
C-O: C[O] + C[C](C)CC(N)=O | 86.8
C-C: [CH2]C(C)(C)OC + N[C]=O | 89.3
C-H: COC(C)(C)[CH]C(N)=O + [H] | 95.8
C-H: [CH2]OC(C)(C)CC(N)=O + [H] | 95.9
C-N: COC(C)(C)C[C]=O + [NH2] | 100.6
C-H: [CH2]C(C)(CC(N)=O)OC + [H] | 102.4
N-H: COC(C)(C)CC([NH])=O + [H] | 113.5

**N=C(CC1CO1)OCC=O**

C-O: N=C([O])CC1CO1 + [CH2]C=O | 72.2
C-C: [CH2]OC(=N)CC1CO1 + [CH]=O | 81.4
C-H: N=C(CC1CO1)O[CH]C=O + [H] | 88.4
C-H: N=C(CC1CO1)OC[C]=O + [H] | 89.8
C-C: [CH2]C(=N)OCC=O + [CH]1CO1 | 90.1
C-H: N=C([CH]C1CO1)OCC=O + [H] | 92.5
C-C: N=[C]OCC=O + [CH2]C1CO1 | 93.4
C-O: N=[C]CC1CO1 + [O]CC=O | 99.0
N-H: [N]=C(CC1CO1)OCC=O + [H] | 100.3
C-H: N=C(C[C]1CO1)OCC=O + [H] | 103.2
C-H: N=C(CC1[CH]O1)OCC=O + [H] | 104.0

**c1ccc(-c2ccnc(-c3ccccc3)n2)cc1**

C-H: [c]1cc(-c2ccccc2)nc(-c2ccccc2)n1 + [H] | 106.4
C-H: [c]1ccccc1-c1ccnc(-c2ccccc2)n1 + [H] | 111.6
C-H: [c]1cccc(-c2nccc(-c3ccccc3)n2)c1 + [H] | 112.6
C-H: [c]1ccc(-c2nccc(-c3ccccc3)n2)cc1 + [H] | 112.7
C-H: [c]1cccc(-c2ccnc(-c3ccccc3)n2)c1 + [H] | 112.7
C-H: [c]1ccc(-c2ccnc(-c3ccccc3)n2)cc1 + [H] | 112.9
C-H: [c]1cnc(-c2ccccc2)nc1-c1ccccc1 + [H] | 113.4
C-H: [c]1ccccc1-c1nccc(-c2ccccc2)n1 + [H] | 113.7
C-C: [c]1ccccc1 + [c]1ccnc(-c2ccccc2)n1 | 113.8
C-C: [c]1nccc(-c2ccccc2)n1 + [c]1ccccc1 | 117.4